Calculated positions (bohr), relaxed molecules. Atoms in the order of the SMILES, hydrogens last

{"atoms": ["O", "C", "Br", "C", "C", "C", "O", "H", "H", "H", "H", "H"],
 "positions": [[-0.526, 3.313, 2.086], [-0.836, 3.458, -0.135], [-1.786, 6.693, -1.673], [-0.596, 1.434, -2.009], [0.048, -0.915, -1.317], [0.597, -1.819, 1.298], [1.201, -4.423, 1.099], [-0.957, 1.911, -3.955], [0.201, -2.354, -2.766], [-1.047, -1.506, 2.51], [2.156, -0.734, 2.105], [1.548, -5.055, 2.758]]}

Bonds of each atom but hydrogen, with their lengths:
O1: C2 2.247
C2: O1 2.247, Br3 3.706, C4 2.769
Br3: C2 3.706
C4: C2 2.769, C5 2.532, H8 2.036
C5: C4 2.532, C6 2.821, H9 2.048
C6: C5 2.821, O7 2.681, H10 2.066, H11 2.064
O7: C6 2.681, H12 1.809

Double bonds: O1=C2, C4=C5

C4=C5 Z: C2 and C6 on the same side

SMILES: O=C(Br)/C=C\CO

{"atoms": ["C", "O", "C", "O", "C", "O", "C", "O", "H", "H", "H", "H", "H", "H"],
 "positions": [[4.344, 1.299, -2.573], [2.529, 1.55, -0.57], [0.632, -0.072, -0.69], [0.341, -1.674, -2.284], [-1.253, 0.279, 1.468], [-1.016, 1.909, 3.044], [-3.44, -1.539, 1.496], [-5.039, -1.059, 3.541], [5.761, 2.729, -2.203], [3.437, 1.617, -4.387], [5.168, -0.579, -2.544], [-2.686, -3.461, 1.569], [-4.444, -1.367, -0.302], [-4.33, 0.367, 4.432]]}

Bonds of each atom but hydrogen, with their lengths:
C1: O2 2.715, H9 2.047, H10 2.053, H11 2.051
O2: C1 2.715, C3 2.499
C3: O2 2.499, O4 2.279, C5 2.887
O4: C3 2.279
C5: C3 2.887, O6 2.280, C7 2.844
O6: C5 2.280
C7: C5 2.844, O8 2.640, H12 2.066, H13 2.066
O8: C7 2.640, H14 1.825

Double bonds: C3=O4, C5=O6

SMILES: COC(=O)C(=O)CO

{"atoms": ["C", "C", "C", "C", "C", "C", "C", "C", "C", "P", "C", "C", "C", "C", "H", "H", "H", "H", "H", "H", "H", "H", "H", "H", "H", "H", "H", "H", "H", "H", "H", "H", "H"],
 "positions": [[-8.514, -0.516, 2.247], [-5.771, 0.19, 2.053], [-4.86, 1.534, -0.021], [-2.311, 2.134, -0.243], [-0.584, 1.408, 1.611], [2.195, 1.897, 1.375], [3.244, 4.155, -0.144], [5.513, 2.49, -0.898], [3.895, 0.126, -0.279], [2.351, -1.138, -3.134], [5.115, -2.773, -4.461], [0.718, -3.89, -1.788], [-1.503, 0.086, 3.699], [-4.049, -0.516, 3.918], [-8.882, -2.3, 1.279], [-9.089, -0.741, 4.209], [-9.713, 0.917, 1.382], [-6.161, 2.122, -1.486], [-1.67, 3.157, -1.891], [3.022, 1.935, 3.267], [3.604, 5.894, 0.888], [2.074, 4.564, -1.785], [7.076, 2.684, 0.428], [6.235, 2.68, -2.817], [4.837, -1.407, 0.736], [6.494, -1.398, -5.129], [6.018, -4.005, -3.072], [4.523, -3.908, -6.073], [1.955, -4.966, -0.537], [-0.945, -3.282, -0.739], [0.101, -5.113, -3.327], [-0.202, -0.482, 5.175], [-4.711, -1.539, 5.562]]}

Bonds of each atom but hydrogen, with their lengths:
C1: C2 2.839, H15 2.063, H16 2.057, H17 2.059
C2: C1 2.839, C3 2.634, C14 2.635
C3: C2 2.634, C4 2.628, H18 2.046
C4: C3 2.628, C5 2.636, H19 2.043
C5: C4 2.636, C6 2.832, C13 2.637
C6: C5 2.832, C7 2.917, C9 2.960, H20 2.065
C7: C6 2.917, C8 2.914, H21 2.054, H22 2.056
C8: C7 2.914, C9 2.931, H23 2.059, H24 2.059
C9: C6 2.960, C8 2.931, P10 3.483, H25 2.066
P10: C9 3.483, C11 3.475, C12 3.472
C11: P10 3.475, H26 2.059, H27 2.065, H28 2.058
C12: P10 3.472, H29 2.062, H30 2.058, H31 2.060
C13: C5 2.637, C14 2.625, H32 2.048
C14: C2 2.635, C13 2.625, H33 2.046

Aromatic bonds: C2:C3, C2:C14, C3:C4, C4:C5, C5:C13, C13:C14

SMILES: Cc1ccc([C@@H]2CC[C@@H]2P(C)C)cc1

{"atoms": ["C", "S", "C", "C", "O", "N", "C", "O", "C", "C", "C", "N", "H", "H", "H", "H", "H", "H", "H", "H"],
 "positions": [[-3.475, 1.957, 3.898], [-0.44, 0.728, 2.974], [-0.915, 0.535, -0.419], [-2.764, -1.608, -0.921], [-5.026, -1.579, -0.68], [-1.346, -3.689, -1.646], [1.192, -3.186, -1.98], [2.817, -4.711, -2.427], [1.5, -0.332, -1.77], [4.053, 0.387, -0.646], [4.453, 3.118, -0.767], [4.707, 5.282, -0.92], [-3.396, 2.168, 5.941], [-3.786, 3.799, 3.039], [-4.983, 0.665, 3.384], [-1.651, 2.327, -1.105], [-2.093, -5.429, -1.843], [1.421, 0.374, -3.71], [4.202, -0.228, 1.313], [5.533, -0.571, -1.71]]}

Bonds of each atom but hydrogen, with their lengths:
C1: S2 3.402, H13 2.055, H14 2.056, H15 2.051
S2: C1 3.402, C3 3.432
C3: S2 3.432, C4 2.875, C9 2.900, H16 2.055
C4: C3 2.875, O5 2.275, N6 2.620
O5: C4 2.275
N6: C4 2.620, C7 2.609, H17 1.904
C7: N6 2.609, O8 2.273, C9 2.878
O8: C7 2.273
C9: C3 2.900, C7 2.878, C10 2.881, H18 2.066
C10: C9 2.881, C11 2.763, H19 2.059, H20 2.059
C11: C10 2.763, N12 2.184
N12: C11 2.184

Double bonds: C4=O5, C7=O8
Triple bond: C11#N12

SMILES: CS[C@@H]1C(=O)NC(=O)[C@@H]1CC#N

{"atoms": ["C", "O", "C", "O", "C", "C", "N", "S", "C", "O", "H", "H", "H", "H", "H", "H", "H", "H", "H", "H", "H", "H", "H"],
 "positions": [[-3.069, 0.006, -4.725], [-0.645, 0.047, -3.529], [-0.661, -0.463, -0.953], [-2.52, -2.185, -0.333], [1.957, -1.402, -0.226], [2.417, -1.738, 2.608], [0.23, -2.896, 3.88], [-1.642, 2.584, 0.617], [1.128, 4.401, -0.117], [-1.634, 2.176, 3.41], [-4.415, 1.206, -3.733], [-3.8, -1.909, -4.805], [-2.757, 0.73, -6.618], [-1.954, -2.992, 1.243], [2.123, -3.221, -1.184], [3.378, -0.154, -1.038], [2.875, 0.072, 3.477], [4.055, -2.964, 2.835], [-0.783, -1.493, 4.708], [0.787, -4.121, 5.227], [0.742, 6.338, 0.447], [2.727, 3.671, 0.947], [1.463, 4.297, -2.142]]}

Bonds of each atom but hydrogen, with their lengths:
C1: O2 2.703, H11 2.058, H12 2.051, H13 2.051
O2: C1 2.703, C3 2.626
C3: O2 2.626, O4 2.609, C5 2.875, S8 3.565
O4: C3 2.609, H14 1.859
C5: C3 2.875, C6 2.891, H15 2.063, H16 2.058
C6: C5 2.891, N7 2.782, H17 2.059, H18 2.059
N7: C6 2.782, H19 1.918, H20 1.904
S8: C3 3.565, C9 3.393, O10 2.823
C9: S8 3.393, H21 2.054, H22 2.055, H23 2.055
O10: S8 2.823

Double bond: S8=O10

SMILES: CO[C@@](O)(CCN)[S@](C)=O

{"atoms": ["N", "C", "C", "C", "C", "C", "C", "F", "H", "H", "H", "H", "H", "H", "H", "H", "H", "H"],
 "positions": [[-2.512, 3.703, 0.492], [-0.242, 4.169, -0.715], [1.747, 2.596, -0.721], [1.628, 0.087, 0.515], [2.776, -2.195, -0.71], [-0.054, -1.933, -0.611], [-1.528, -3.581, 1.118], [-3.672, -2.28, 1.968], [-4.02, 4.618, -0.205], [-2.878, 1.886, 0.939], [-0.107, 6.002, -1.608], [3.486, 3.209, -1.597], [1.675, 0.08, 2.567], [3.647, -3.597, 0.492], [3.662, -1.943, -2.53], [-0.978, -1.439, -2.365], [-0.426, -4.088, 2.784], [-2.204, -5.292, 0.195]]}

Bonds of each atom but hydrogen, with their lengths:
N1: C2 2.613, H9 1.897, H10 1.907
C2: N1 2.613, C3 2.536, H11 2.043
C3: C2 2.536, C4 2.799, H12 2.041
C4: C3 2.799, C5 2.833, C6 2.860, H13 2.053
C5: C4 2.833, C6 2.844, H14 2.042, H15 2.040
C6: C4 2.860, C5 2.844, C7 2.807, H16 2.043
C7: C6 2.807, F8 2.648, H17 2.061, H18 2.058
F8: C7 2.648

Double bond: C2=C3

C2=C3 Z: N1 and C4 on the same side

SMILES: N/C=C\[C@@H]1C[C@H]1CF